# Computed bond strengths of CSc1ccnc(F)n1 (gas phase, 298.15 K, ±0.5 kcal/mol)

bond: radicals formed; bond dissociation enthalpy (kcal/mol)
C-S: methyl radical ([CH3]) + Fc1nccc([S])n1; 78.6
C-S: C[S] + Fc1n[c]ccn1; 86.7
C-H: [CH2]Sc1ccnc(F)n1 + hydrogen atom ([H]); 95.5
C-H: CSc1c[c]nc(F)n1 + hydrogen atom ([H]); 108.6
C-H: CSc1[c]cnc(F)n1 + hydrogen atom ([H]); 116.4
C-F: CSc1ccn[c]n1 + fluorine atom ([F]); 129.4